Electron affinities of radicals, calculated (gas phase, 298.15 K, machine-learned potential, ±3 kJ/mol):

radical	anion	electron affinity (kJ/mol)
COC1CC([O])CCC([Si](C)(C)C[N+](=O)[O-])C1	COC1CC([O-])CCC([Si](C)(C)C[N+](=O)[O-])C1	236